Geometry, computed (gas phase, Å, at the energy minimum):

CN[C@]12CNCC[C@]1(O)[C@@H](F)C[C@@H](OCN)C2, C11H22FN3O2

39
C11H22FN3O2
H -0.92 -0.33 -1.48
H -0.01 1.41 -1.75
H 0.52 -1.76 1.08
C -1.41 -2.13 -0.72
H -1.91 -2.43 -1.64
H 3.44 -2.63 -2.53
H -1.99 -2.53 0.11
N 3.06 -2.53 -1.60
C 0.60 -0.68 0.90
H -2.38 1.70 -0.89
H 0.97 -0.22 1.81
H 2.40 1.25 -1.34
C 1.73 1.06 -0.49
C -1.76 -0.29 1.72
H 1.25 -0.96 -1.13
C -0.77 -0.09 0.56
H -2.63 2.22 2.11
H -1.86 3.15 -0.03
C -2.96 1.73 1.19
H 2.16 1.53 0.39
H 0.09 2.89 1.39
C 1.59 -0.44 -0.23
H -3.46 -0.15 0.64
H 3.74 -0.59 -1.66
O 2.84 -0.99 0.16
H 3.25 -3.39 -1.09
O -0.09 1.96 1.55
F 0.57 3.09 -0.85
H 4.62 -1.58 -0.48
N -1.38 -0.67 -0.65
H -1.89 -1.36 1.92
C 3.64 -1.39 -0.92
H -3.96 2.11 0.95
C -1.99 2.07 0.06
N -3.07 0.30 1.47
H -0.42 -2.60 -0.70
H -1.34 0.16 2.61
C 0.39 1.70 -0.77
C -0.63 1.43 0.33

Rotational constants (GHz): 0.745, 0.353, 0.284

3-nitropyridine, O=[N+]([O-])c1cccnc1, C5H4N2O2

13
C5H4N2O2
O -0.99 2.80 0.38
H -1.26 1.30 -1.48
H 0.23 -2.53 -1.70
C 0.71 -1.53 0.14
N -0.35 1.93 0.95
O 0.15 2.04 2.07
H 0.98 -0.21 1.84
C -0.16 0.66 0.25
C -0.70 0.50 -1.02
C 0.56 -0.35 0.85
N -0.56 -0.64 -1.70
C 0.13 -1.62 -1.12
H 1.26 -2.36 0.55

Rotational constants (GHz): 4.075, 1.316, 0.995

COC(C)(C)CCN, C6H15NO

23
C6H15NO
H -0.17 1.91 -0.76
C 1.71 0.91 -0.59
H -0.89 0.31 2.51
H -2.63 -0.31 0.85
H -2.33 -0.03 -0.88
H -0.06 0.43 -1.69
C -0.53 -2.06 -0.55
C 0.20 0.88 -0.73
H -0.41 1.84 1.76
C -0.58 0.17 0.40
H 1.97 -1.03 -0.05
H -2.38 1.33 0.24
H 0.78 0.57 2.03
C -2.07 0.29 0.13
H 3.30 -0.37 -0.72
H 1.98 1.37 0.37
H -0.11 -3.03 -0.31
C -0.25 0.77 1.76
O -0.19 -1.20 0.53
H 2.11 1.56 -1.37
H -0.11 -1.72 -1.49
N 2.29 -0.42 -0.78
H -1.61 -2.17 -0.65

Rotational constants (GHz): 2.481, 1.697, 1.342

CS[C@H]1CO[C@@H](S)C1, C5H10OS2

18
C5H10OS2
H -0.55 3.96 -0.11
H -0.32 -2.91 -0.36
H -1.11 -0.80 1.54
H 0.81 2.94 -0.59
O 1.04 -1.45 -0.63
S -0.91 1.76 0.65
C 0.06 -2.05 0.19
C 1.02 -0.06 -0.32
H 1.49 0.14 0.64
S 0.73 -2.62 1.78
C -0.47 0.26 -0.25
H -0.88 0.32 -1.26
C -0.28 2.99 -0.51
H -1.99 -1.28 0.09
H 1.55 0.46 -1.11
H 1.56 -3.54 1.27
H -0.73 2.86 -1.49
C -1.02 -0.98 0.47

Rotational constants (GHz): 3.315, 0.746, 0.688

c1coc(CO[SiH2]c2cccs2)c1, C9H10O2SSi

23
C9H10O2SSi
O -3.01 -0.64 0.44
O -0.54 -0.14 2.06
H -0.61 -1.20 -1.71
H -3.00 -0.41 -2.82
Si 0.00 1.26 1.40
C 1.53 0.98 0.39
H 3.69 0.76 -2.40
C -2.77 -0.56 -1.78
H -1.29 -2.02 1.97
C -1.53 -0.97 -1.20
C 3.20 0.76 -1.44
C -1.73 -1.01 0.15
H 4.74 0.12 -0.08
H 0.09 -1.73 0.89
H 2.99 0.35 1.86
H -4.65 -0.05 -0.67
C 3.72 0.43 -0.22
C -0.83 -1.30 1.29
H 0.30 2.11 2.56
C -3.62 -0.37 -0.74
H -1.00 1.89 0.52
S 1.56 1.21 -1.31
C 2.77 0.56 0.82

Rotational constants (GHz): 1.172, 0.415, 0.349

C#CCN(C=O)CS, C5H7NOS

15
C5H7NOS
C -1.43 1.19 -0.84
C 1.29 0.30 0.24
H 2.04 -0.85 2.13
C -1.19 0.11 0.12
O 1.32 -2.43 -0.02
N 0.12 -0.49 -0.05
H -1.94 -0.66 0.01
H 1.12 1.31 -0.12
S 1.66 0.42 2.01
H -1.27 0.51 1.14
C 0.25 -1.85 -0.11
C -1.61 2.08 -1.63
H 2.13 -0.14 -0.28
H -1.78 2.86 -2.33
H -0.70 -2.36 -0.28

Rotational constants (GHz): 2.241, 1.190, 0.866